Calculated conformers of CC(=O)CCCCOS(=O)(=O)O (gas phase, atoms numbered as in the SMILES, hydrogens last, ±0.1 kcal/mol):

conformer: shape | energy above the lowest (kcal/mol)
1: C1-C2-C4-C5 161°; C2-C4-C5-C6 -85°; C4-C5-C6-C7 73°; C5-C6-C7-O8 -69°; C6-C7-O8-S9 170°; hydrogen bond O12-H···O3 1.77 Å | 0.00
2: C1-C2-C4-C5 88°; C2-C4-C5-C6 64°; C4-C5-C6-C7 76°; C5-C6-C7-O8 -58°; C6-C7-O8-S9 -100°; hydrogen bond O12-H···O3 1.69 Å | 1.71
3: C1-C2-C4-C5 47°; C2-C4-C5-C6 84°; C4-C5-C6-C7 -60°; C5-C6-C7-O8 80°; C6-C7-O8-S9 -177°; hydrogen bond O12-H···O3 1.82 Å | 5.68
4: C1-C2-C4-C5 173°; C2-C4-C5-C6 -71°; C4-C5-C6-C7 179°; C5-C6-C7-O8 63°; C6-C7-O8-S9 -180° | 6.64
5: C1-C2-C4-C5 -179°; C2-C4-C5-C6 179°; C4-C5-C6-C7 -179°; C5-C6-C7-O8 -65°; C6-C7-O8-S9 165° | 7.24